## Isomers, calculated (gas phase, 298.15 K)

### C8H13F3OS (±0.02 eV)

| isomer | ΔH relative to the lowest isomer listed (eV) |
| --- | --- |
| CS[C@]1(O)CC[C@H](F)C[C@H]1C(F)F | 0.000 |
| FC(F)(F)O[C@H]1CCCCCCS1 | 0.274 |
| CO[C@H]1C[C@H](F)[C@@H](F)C[C@@]1(F)SC | 0.859 |

### C12H13FO2 (±0.03 eV)

| isomer | ΔH relative to the lowest isomer listed (eV) |
| --- | --- |
| C=CC[C@H](OC(C)=O)c1ccc(F)cc1 | 0.000 |
| CCC(=O)/C=C/[C@H](O)c1ccc(F)cc1 | 0.433 |
| O=C(/C=C/[C@H](O)CF)Cc1ccccc1 | 0.541 |
| O=C(Cc1ccc(F)cc1)[C@H](O)C1CC1 | 0.754 |
| CC#C[C@H](O)[C@@H](O)Cc1ccc(F)cc1 | 1.473 |
| C=C(CO)CO/C=C\c1ccc(F)cc1 | 1.479 |
| C#CCC[C@H](O)[C@@H](O)c1ccc(F)cc1 | 1.566 |
| C#CCC[C@](O)(OC)c1ccc(F)cc1 | 1.696 |
| C#CC[C@](O)(Cc1ccc(F)cc1)OC | 1.711 |
| C=C(F)CO/C=C\c1ccc(OC)cc1 | 1.753 |
| C=C[C@H](OC/C=C/F)Oc1ccccc1 | 1.820 |
| C=C(CO/C=C\OC)c1ccc(F)cc1 | 2.009 |

### C5H9O3P (±0.018 eV)

| isomer | ΔH relative to the lowest isomer listed (eV) |
| --- | --- |
| CC(=O)C[P@H]CC(=O)O | 0.000 |
| CC(=O)[P@H]CCC(=O)O | 0.191 |
| CC(=O)CC[P@H]C(=O)O | 0.203 |
| COC(=O)[P@H]CC(C)=O | 0.627 |
| CC(=O)OC[P@H]C(C)=O | 0.647 |
| COC(=O)C(=O)P(C)C | 0.761 |

### C6H9NO4 (±0.009 eV)

| isomer | ΔH relative to the lowest isomer listed (eV) |
| --- | --- |
| CC(=O)NC/C=C/C(=O)OO | 0.000 |
| CC(=O)NC/C=C\C(=O)OO | 0.001 |

### C15H17N5O4 (±0.015 eV)

| isomer | ΔH relative to the lowest isomer listed (eV) |
| --- | --- |
| C#C[C@]1(O)[C@@H]([N+](=O)[O-])[C@H](CCO)CC[C@]1(C#Cn1ncnn1)C=C | 0.000 |
| C#C[C@]1(O)[C@H]([N+](=O)[O-])[C@@H](CCO)CC[C@@]1(C#Cn1ncnn1)C=C | 0.017 |
| C#C[C@]1(O)[C@H]([N+](=O)[O-])[C@H](CCO)CC[C@]1(C#Cn1ncnn1)C=C | 0.081 |
| C#C[C@]1(O)[C@H]([N+](=O)[O-])[C@H](CCO)CC[C@@]1(C#Cn1ncnn1)C=C | 0.127 |

### C6H10O3S2 (±0.02 eV)

| isomer | ΔH relative to the lowest isomer listed (eV) |
| --- | --- |
| CSCSC(=O)COC(C)=O | 0.000 |
| CSCC(=O)SCOC(C)=O | 0.090 |
| CC(=O)CC(=O)SC[S@](C)=O | 0.957 |